Molecules in contact, computed (isolated molecules, best geometry found, against the relaxed molecules far apart, machine-learned potential, ±0.1 kcal/mol):

{"pair": "CC#C[C@@H](O)Cl with aniline, Nc1ccccc1", "interaction_energy_kcal_per_mol": -11.0, "closest_contact": "H···N 1.89 Å"}
{"pair": "hydrogen bromide, Br with dimethyl ether, COC", "interaction_energy_kcal_per_mol": -6.4, "closest_contact": "H···O 1.76 Å"}
{"pair": "N#CCOC=O with ethanol, CCO", "interaction_energy_kcal_per_mol": -6.4, "closest_contact": "N···H 2.43 Å"}